**Proton affinities, calculated (isolated molecules, 298.15 K, ±0.02 eV)**

COC(=O)C1CCCC(C#N)(OC)C1:

ion formed	atom	proton affinity (eV)
COC(=[OH+])C1CCCC(C#N)(OC)C1	O	8.699
COC(=O)C1CCCC(C#[NH+])(OC)C1	N	8.613
COC1(C#N)CCCC(C(=O)[OH+]C)C1	O	8.008

CC(=O)OCNC(=O)C(N)Br:

ion formed	atom	proton affinity (eV)
CC(=O)OCNC(=O)C([NH3+])Br	N	9.148
CC(=O)OCNC(=[OH+])C(N)Br	O	9.127

CC(CCO)Cc1ccccc1:

ion formed	atom	proton affinity (eV)
CC(CC[OH2+])Cc1ccccc1	O	8.786

O=C(Cc1ccncc1)SCC(F)(F)F:

ion formed	atom	proton affinity (eV)
O=C(Cc1cc[nH+]cc1)SCC(F)(F)F	N	9.736
[OH+]=C(Cc1ccncc1)SCC(F)(F)F	O	8.388
O=C(Cc1ccncc1)[SH+]CC(F)(F)F	S	7.877

NC(NC(=O)c1cc(C=O)cnn1)c1nnon1:

ion formed	atom	proton affinity (eV)
NC(NC(=O)c1cc(C=O)cn[nH+]1)c1nnon1	N	9.162
[NH3+]C(NC(=O)c1cc(C=O)cnn1)c1nnon1	N	9.123
NC(NC(=O)c1cc(C=O)c[nH+]n1)c1nnon1	N	9.068
NC(NC(=[OH+])c1cc(C=O)cnn1)c1nnon1	O	8.881
NC(NC(=O)c1cc(C=[OH+])cnn1)c1nnon1	O	7.787
NC(NC(=O)c1cc(C=O)cnn1)c1n[nH+]on1	N	7.638

CC(C)C1CCCC(C#N)O1:

ion formed	atom	proton affinity (eV)
CC(C)C1CCCC(C#N)[OH+]1	O	8.307
CC(C)C1CCCC(C#[NH+])O1	N	8.296

OCc1cccnc1Cc1ccccc1:

ion formed	atom	proton affinity (eV)
OCc1ccc[nH+]c1Cc1ccccc1	N	10.113
[OH2+]Cc1cccnc1Cc1ccccc1	O	8.713

CC(C)(C)CC=CS:

ion formed	atom	proton affinity (eV)
CC(C)(C)CC=C[SH2+]	S	8.247

CC(=O)CNC(=O)c1cccc(C)c1:

ion formed	atom	proton affinity (eV)
CC(=O)CNC(=[OH+])c1cccc(C)c1	O	9.553

CS(=O)(=O)c1ccnc(C(=O)O)n1:

ion formed	atom	proton affinity (eV)
CS(=O)(=O)c1cc[nH+]c(C(=O)O)n1	N	8.929
CS(=O)(=O)c1ccnc(C(=O)O)[nH+]1	N	8.909
CS(=O)(=O)c1ccnc(C(O)=[OH+])n1	O	8.504
CS(=O)(=[OH+])c1ccnc(C(=O)O)n1	O	8.265
CS(=O)(=O)c1ccnc(C(=O)[OH2+])n1	O	7.562

NC(CC1CC1)CC(F)(F)F:

ion formed	atom	proton affinity (eV)
[NH3+]C(CC1CC1)CC(F)(F)F	N	9.527